# Reaction enthalpies from bond strengths, calculated (isolated molecules, 298.15 K, bond dissociation enthalpies in kcal/mol, from a machine-learned potential, ±0.5 kcal/mol)

C=Cc1ncc(N)cn1 + Br -> NBr + C=Cc1ncccn1; broken N-C in C=Cc1ncc(N)cn1 105.2, Br-H in Br 87.2; formed N-Br in NBr 52.1, C-H in C=Cc1ncccn1 114.7; ΔH 192.4 - 166.8 = 25.6 kcal/mol

C=Cc1ncc(O)cn1 + Cl -> C=Cc1ncc(O)c(Cl)n1 + [H][H]; broken C-H in C=Cc1ncc(O)cn1 104.8, Cl-H in Cl 103.0; formed C-Cl in C=Cc1ncc(O)c(Cl)n1 92.5, H-H in [H][H] 104.1; ΔH 207.8 - 196.6 = 11.2 kcal/mol

C=Cc1ncc(S)cn1 + O -> Oc1ncc(S)cn1 + C=C; broken C-C in C=Cc1ncc(S)cn1 115.6, O-H in O 118.6; formed C-O in Oc1ncc(S)cn1 118.5, C-H in C=C 110.5; ΔH 234.2 - 229.0 = 5.2 kcal/mol

CCc1cncnc1 + CCl -> CC + ClCc1cncnc1; broken C-C in CCc1cncnc1 78.4, C-Cl in CCl 83.6; formed C-C in CC 90.0, C-Cl in ClCc1cncnc1 71.1; ΔH 162.0 - 161.1 = 0.9 kcal/mol